Tautomeric equilibria, calculated (gas phase, 298.15 K, ±1.5 to 4 kJ/mol)

| tautomer A | tautomer B | ΔH (A to B) (kJ/mol) | ΔG (A to B) (kJ/mol) |
| --- | --- | --- | --- |
| CCc1ncc(O)cn1 | CC=C1N=CC(O)=CN1 | 115 | 110 |
| CCc1ncc(O)cn1 | C=CC1=NC=C(O)CN1 | 108 | 107 |
| CCc1ncc(O)cn1 | C=CC1=NCC(=O)CN1 | 83 | 82 |
| CCc1ncc(O)cn1 | CCC1=NCC(=O)C=N1 | 82 | 81 |
| CN(C)COC(=O)C(N)F | CN(C)COC(O)=C(N)F | 122 | 122 |
| CN(C)COC(=O)C(N)F | CN(C)COC(O)C(=N)F | 74 | 75 |
| C=CC(OC(C)=O)N(C)C | C=CC(OC(=C)O)N(C)C | 109 | 112 |
| NC(=O)c1ccc2ccc(N)cc2n1 | N=C(O)c1ccc2ccc(N)cc2n1 | 46 | 49 |
| NC(=O)c1ccc2ccc(N)cc2n1 | N=c1ccc2ccc(C(N)=O)[nH]c-2c1 | 112 | 111 |
| NC(=O)c1ccc2ccc(N)cc2n1 | N=C(O)c1ccc2ccc(=N)cc-2[nH]1 | 169 | 170 |
| O=C(OCCO)C(O)F | O=C(F)C(O)OCCO | 27 | 28 |
| O=C(OCCO)C(O)F | OCCOC(O)=C(O)F | 142 | 142 |
| O=C(O)CC=NCC1CC1 | OC(O)=CC=NCC1CC1 | 34 | 36 |
| O=C(O)CC=NCC1CC1 | O=C(O)C=CNCC1CC1 | -22 | -21 |
| CC(=O)OCOc1cccc(C)c1 | C=C(O)OCOc1cccc(C)c1 | 106 | 109 |
| COC(C(N)=O)C(Cl)(C(C)C)C(S)COCNc1cnn[nH]1 | COC(C(=N)O)C(Cl)(C(C)C)C(S)COCNc1c[nH]nn1 | 65 | 66 |
| COC(C(N)=O)C(Cl)(C(C)C)C(S)COCNc1cnn[nH]1 | COC(=C(N)O)C(Cl)(C(C)C)C(S)COCNc1cnn[nH]1 | 114 | 111 |
| COC(C(N)=O)C(Cl)(C(C)C)C(S)COCNc1cnn[nH]1 | COC(C(=N)O)C(Cl)(C(C)C)C(S)COCN=c1cn[nH][nH]1 | 157 | 157 |
| COC(C(N)=O)C(Cl)(C(C)C)C(S)COCNc1cnn[nH]1 | COC(C(N)=O)C(Cl)(C(C)C)C(S)COCN=c1cn[nH][nH]1 | 85 | 90 |
| Oc1cccc(F)c1 | O=C1C=CC=C(F)C1 | 71 | 68 |
| CC(C)(C)CC(=O)C=CCC#N | CC(C)(C)CC(O)=CC=CC#N | 15 | 18 |
| CC(C)(C)CC(=O)C=CCC#N | CC(C)(C)CC(=O)CC=CC#N | -3 | -1 |
| CC(C)(C)CC(=O)C=CCC#N | CC(C)(C)C=C(O)CC=CC#N | 49 | 49 |
| CC(C)(C)CC(=O)C=CCC#N | CC(C)(C)C=C(O)C=CCC#N | 40 | 39 |
| CSC(O)C(=O)OCF | CSC(O)=C(O)OCF | 96 | 94 |
| CSC(O)C(=O)OCF | CSC(=O)C(O)OCF | 13 | 13 |